Torsional energies of C/N=N/CC(C)(C)C, computed (gas phase, the rest relaxed at each angle, atoms numbered as in the SMILES, hydrogens last, from a machine-learned potential, ±0.1 kcal/mol)

N3-C4-C5-C6 angle (degrees): energy (kcal/mol)
-150: 2.2
-120: 5.0
-90: 2.2
-60: 0.0
-30: 2.1
0: 5.0
30: 2.1
60: 0.0
90: 2.2
120: 5.0
150: 2.2
180: 0.0